# Computed reaction energies (isolated molecules, 298.15 K, ±0.9 kcal/mol)

reaction	ΔH (kcal/mol)	Gibbs energy of reaction (kcal/mol)
Cc1ccc(-c2ccc(C(F)F)cc2)cc1 + nitric acid, O[N+](=O)[O-] → Cc1ccc(-c2ccc(C(F)F)cc2)c([N+](=O)[O-])c1 + water, O	-26.3	-24.8
Cc1ccc(-c2ccc(C(F)F)cc2)cc1 + methane, C → Cc1ccc(-c2ccc(C)cc2)cc1 + FCF	5.9	3.7
Cc1ccc(-c2ccc(C(F)F)cc2)cc1 + chlorine, ClCl → Cc1ccc(-c2ccc(C(F)(F)Cl)cc2)cc1 + hydrogen chloride, Cl	-30.0	-29.0
Cc1ccc(-c2ccc(C(F)F)cc2)cc1 + nitric acid, O[N+](=O)[O-] → Cc1ccc(-c2ccc(C(F)F)c([N+](=O)[O-])c2)cc1 + water, O	-26.7	-24.8
Cc1ccc(-c2ccc(C(F)F)cc2)cc1 + chlorine, ClCl → Cc1ccc(-c2ccc(C(F)F)cc2)c(Cl)c1 + hydrogen chloride, Cl	-27.9	-27.2
Cc1ccc(-c2ccc(C(F)F)cc2)cc1 + chlorine, ClCl → FC(F)c1ccc(-c2ccc(CCl)cc2)cc1 + hydrogen chloride, Cl	-27.1	-25.9
Cc1ccc(-c2ccc(C(F)F)cc2)cc1 + chlorine, ClCl → Cc1ccc(-c2ccc(C(F)F)c(Cl)c2)cc1 + hydrogen chloride, Cl	-28.5	-27.9
Cc1ccc(-c2ccc(C)cc2)cc1 + nitric acid, O[N+](=O)[O-] → Cc1ccc(-c2ccc(C)c([N+](=O)[O-])c2)cc1 + water, O	-29.1	-27.2
Cc1ccc(-c2ccc(C)cc2)cc1 + chlorine, ClCl → Cc1ccc(-c2ccc(CCl)cc2)cc1 + hydrogen chloride, Cl	-27.3	-26.6
Cc1ccc(-c2ccc(C)cc2)cc1 + nitric acid, O[N+](=O)[O-] → Cc1ccc(-c2ccc(C)cc2[N+](=O)[O-])cc1 + water, O	-26.6	-25.6
Cc1ccc(-c2ccc(C)cc2)cc1 + chlorine, ClCl → Cc1ccc(-c2ccc(C)c(Cl)c2)cc1 + hydrogen chloride, Cl	-30.4	-29.7
Cc1ccc(-c2ccc(C)cc2)cc1 + chlorine, ClCl → Cc1ccc(-c2ccc(C)cc2Cl)cc1 + hydrogen chloride, Cl	-28.0	-27.8